Enthalpies of isomers of C21H29N, calculated (isolated molecules, 298.15 K, ±1.3 kJ/mol)

isomer: enthalpy above the lowest of these (kJ/mol)
C[C@H]1[C@H]2CCCCC[C@@H]2[C@H]([C@H](C#N)c2ccccc2)C[C@@H]1C: 10
C[C@H]1[C@H]2CCCCC[C@@H]2[C@H]([C@@H](C#N)c2ccccc2)C[C@H]1C: 6
C[C@H]1[C@H]2CCCCC[C@H]2[C@H]([C@H](C#N)c2ccccc2)C[C@H]1C: 4
C[C@H]1[C@H]2CCCCC[C@@H]2[C@@H]([C@H](C#N)c2ccccc2)C[C@@H]1C: 0